Calculated reaction enthalpies from bond strengths (isolated molecules, 298.15 K, bond dissociation enthalpies in kcal/mol, ±0.5 kcal/mol)

CN=CCC(C)(C)C + C → CCC=NC + CC(C)C; broken C-C in CN=CCC(C)(C)C 75.3, C-H in C 104.7; formed C-C in CCC=NC 78.4, C-H in CC(C)C 96.8; ΔH 180.0 - 175.2 = 4.8 kcal/mol

CCC(O)C(=O)OCC=O + BrBr → O=CCOC(=O)C(O)Br + CCBr; broken C-C in CCC(O)C(=O)OCC=O 76.0, Br-Br in BrBr 46.0; formed C-Br in O=CCOC(=O)C(O)Br 55.2, C-Br in CCBr 70.9; ΔH 122.0 - 126.1 = -4.1 kcal/mol

O=C(Cc1ccccc1)Nc1cccc(O)c1 + N → NCC(=O)Nc1cccc(O)c1 + c1ccccc1; broken C-C in O=C(Cc1ccccc1)Nc1cccc(O)c1 100.1, N-H in N 107.2; formed C-N in NCC(=O)Nc1cccc(O)c1 84.6, C-H in c1ccccc1 112.6; ΔH 207.3 - 197.2 = 10.1 kcal/mol